Computed dissociation curves (gas phase, molecules kept rigid in the shapes that they have in contact, zero with the same shapes far apart, machine-learned potential, ±0.1 kcal/mol)

O=C([SiH3])C1CC1 and water (O), O···H

| distance (Å) | interaction energy (kcal/mol) |
| --- | --- |
| 1.51 | -2.0 |
| 1.71 | -5.8 |
| 1.91 | -6.6 |
| 2.11 | -6.2 |
| 2.31 | -5.3 |
| 2.61 | -4.0 |
| 2.91 | -3.0 |
| 3.41 | -1.8 |
| 3.91 | -1.1 |
| 4.91 | -0.5 |
| 5.91 | -0.3 |
| 7.91 | -0.1 |

CCC(C)C and dimethylamine (CNC), C···C

| distance (Å) | interaction energy (kcal/mol) |
| --- | --- |
| 3.42 | -1.1 |
| 3.62 | -2.4 |
| 3.82 | -2.7 |
| 4.02 | -2.5 |
| 4.22 | -2.2 |
| 4.52 | -1.7 |
| 4.82 | -1.2 |
| 5.32 | -0.7 |
| 5.82 | -0.4 |
| 6.82 | -0.2 |
| 7.82 | -0.1 |
| 9.82 | 0.0 |

C=C=CC#N and methyl formate (COC=O), C···O

| distance (Å) | interaction energy (kcal/mol) |
| --- | --- |
| 2.73 | -2.2 |
| 2.93 | -4.8 |
| 3.13 | -5.4 |
| 3.33 | -5.1 |
| 3.53 | -4.5 |
| 3.83 | -3.5 |
| 4.13 | -2.7 |
| 4.63 | -1.8 |
| 5.13 | -1.2 |
| 6.13 | -0.6 |
| 7.13 | -0.3 |
| 9.13 | -0.1 |